# Conformers (computed, gas phase, atoms numbered as in the SMILES, hydrogens last, machine-learned potential, ±0.4 kJ/mol)

## C[Si](C)(C)[C@@H]1[C@H](S)COC[C@]1(C#N)OC(F)(F)F

| conformer | shape | energy above the lowest (kJ/mol) |
| --- | --- | --- |
| 1 | C1-Si2-C5-C6 155°; C5-C6-S7-H30 168°; C10-C11-O14-C15 45°; C11-O14-C15-F16 167°; Si2 on C5 axial; S7 on C6 equatorial; C12 on C11 axial; O14 on C11 equatorial | 0.00 |
| 2 | C1-Si2-C5-C6 154°; C5-C6-S7-H30 -71°; C10-C11-O14-C15 45°; C11-O14-C15-F16 -75°; Si2 on C5 axial; S7 on C6 equatorial; C12 on C11 axial; O14 on C11 equatorial | 1.91 |
| 3 | C1-Si2-C5-C6 -170°; C5-C6-S7-H30 180°; C10-C11-O14-C15 48°; C11-O14-C15-F16 42° | 6.21 |
| 4 | C1-Si2-C5-C6 -160°; C5-C6-S7-H30 65°; C10-C11-O14-C15 48°; C11-O14-C15-F16 162° | 11.29 |

## C=C[C@@H](O/C=C/C(F)F)C(C)(C)C

| conformer | shape | energy above the lowest (kJ/mol) |
| --- | --- | --- |
| 1 | C1-C2-C3-O4 -11°; C2-C3-O4-C5 -80°; C3-O4-C5-C6 6°; C5-C6-C7-F8 121°; C2-C3-C10-C11 56° | 0.00 |
| 2 | C1-C2-C3-O4 123°; C2-C3-O4-C5 -69°; C3-O4-C5-C6 178°; C5-C6-C7-F8 122°; C2-C3-C10-C11 179° | 2.47 |
| 3 | C1-C2-C3-O4 -11°; C2-C3-O4-C5 -81°; C3-O4-C5-C6 7°; C5-C6-C7-F8 2°; C2-C3-C10-C11 -64° | 4.33 |
| 4 | C1-C2-C3-O4 123°; C2-C3-O4-C5 -70°; C3-O4-C5-C6 -179°; C5-C6-C7-F8 -3°; C2-C3-C10-C11 62° | 6.09 |
| 5 | C1-C2-C3-O4 122°; C2-C3-O4-C5 -74°; C3-O4-C5-C6 169°; C5-C6-C7-F8 -122°; C2-C3-C10-C11 179° | 6.35 |

## O=S(=O)(NCC(F)(F)F)c1cccc(S)c1

| conformer | shape | energy above the lowest (kJ/mol) |
| --- | --- | --- |
| 1 | O1-S2-N4-C5 -166°; S2-N4-C5-C6 -106°; N4-C5-C6-F7 65°; O1-S2-C10-C11 -35°; C13-C14-S15-H23 -179° | 0.00 |
| 2 | O1-S2-N4-C5 35°; S2-N4-C5-C6 107°; N4-C5-C6-F7 -64°; O1-S2-C10-C11 -12°; C13-C14-S15-H23 1° | 1.03 |
| 3 | O1-S2-N4-C5 49°; S2-N4-C5-C6 -159°; N4-C5-C6-F7 -56°; O1-S2-C10-C11 159°; C13-C14-S15-H23 -3° | 1.51 |
| 4 | O1-S2-N4-C5 -163°; S2-N4-C5-C6 -157°; N4-C5-C6-F7 63°; O1-S2-C10-C11 -42°; C13-C14-S15-H23 177° | 3.02 |
| 5 | O1-S2-N4-C5 -164°; S2-N4-C5-C6 -154°; N4-C5-C6-F7 62°; O1-S2-C10-C11 139°; C13-C14-S15-H23 1° | 4.09 |

## C#CCC[C@@H](C)CO

| conformer | shape | energy above the lowest (kJ/mol) |
| --- | --- | --- |
| 1 | C2-C3-C4-C5 80°; C3-C4-C5-C6 180°; C4-C5-C7-O8 -58°; C5-C7-O8-H20 86° | 0.00 |
| 2 | C2-C3-C4-C5 -79°; C3-C4-C5-C6 -66°; C4-C5-C7-O8 55°; C5-C7-O8-H20 -84° | 2.05 |
| 3 | C2-C3-C4-C5 -57°; C3-C4-C5-C6 -179°; C4-C5-C7-O8 -55°; C5-C7-O8-H20 -175° | 2.07 |
| 4 | C2-C3-C4-C5 -52°; C3-C4-C5-C6 175°; C4-C5-C7-O8 63°; C5-C7-O8-H20 48° | 3.37 |
| 5 | C2-C3-C4-C5 59°; C3-C4-C5-C6 60°; C4-C5-C7-O8 176°; C5-C7-O8-H20 -65° | 3.71 |

## CC/C=C/[N+](=O)[O-]

| conformer | shape | energy above the lowest (kJ/mol) |
| --- | --- | --- |
| 1 | C1-C2-C3-C4 0°; C3-C4-N5-O6 0° | 0.00 |
| 2 | C1-C2-C3-C4 119°; C3-C4-N5-O6 -179° | 0.61 |

## CC/C=C\[N+](=O)[O-]

| conformer | shape | energy above the lowest (kJ/mol) |
| --- | --- | --- |
| 1 | C1-C2-C3-C4 -94°; C3-C4-N5-O6 -160° | 0.00 |
| 2 | C1-C2-C3-C4 -145°; C3-C4-N5-O6 162° | 1.58 |